**Conformers, calculated (isolated molecules, atoms numbered as in the SMILES, hydrogens last, ±0.4 kJ/mol)**

COC(=O)CNC(=O)CC(C)C:

conformer: shape, relative energy (kJ/mol)
1: C1-O2-C3-O4 0°; O2-C3-C5-N6 -178°; C3-C5-N6-C7 179°; C5-N6-C7-O8 0°; N6-C7-C9-C10 127°, 0.0
2: C1-O2-C3-O4 0°; O2-C3-C5-N6 180°; C3-C5-N6-C7 171°; C5-N6-C7-O8 4°; N6-C7-C9-C10 -136°, 0.1
3: C1-O2-C3-O4 1°; O2-C3-C5-N6 169°; C3-C5-N6-C7 -73°; C5-N6-C7-O8 -14°; N6-C7-C9-C10 145°, 4.1
4: C1-O2-C3-O4 0°; O2-C3-C5-N6 -179°; C3-C5-N6-C7 -164°; C5-N6-C7-O8 -6°; N6-C7-C9-C10 -106°, 5.0
5: C1-O2-C3-O4 1°; O2-C3-C5-N6 168°; C3-C5-N6-C7 -73°; C5-N6-C7-O8 -10°; N6-C7-C9-C10 -97°, 6.2

CN(CCC#N)C(=O)CN:

1: C1-N2-C3-C4 -98°; N2-C3-C4-C5 59°; C1-N2-C7-O8 174°; N2-C7-C9-N10 178°; C7-C9-N10-H20 -59°, 0.0
2: C1-N2-C3-C4 92°; N2-C3-C4-C5 -176°; C1-N2-C7-O8 -171°; N2-C7-C9-N10 177°; C7-C9-N10-H20 -58°, 6.4
3: C1-N2-C3-C4 106°; N2-C3-C4-C5 -59°; C1-N2-C7-O8 179°; N2-C7-C9-N10 65°; C7-C9-N10-H20 66°, 6.7
4: C1-N2-C3-C4 -68°; N2-C3-C4-C5 -61°; C1-N2-C7-O8 -3°; N2-C7-C9-N10 -178°; C7-C9-N10-H20 -45°, 9.2